## Bond strengths (calculated, isolated molecules, 298.15 K, from a machine-learned potential, ±2 kJ/mol)

### CC(C)COc1cccc(N)c1

bond: radicals formed, bond dissociation enthalpy (kJ/mol)
C-C: [CH3] + C[CH]COc1cccc(N)c1, 375.8
C-C: C[CH]C + [CH2]Oc1cccc(N)c1, 363.6
C-O: [CH2]C(C)C + Nc1cccc([O])c1, 281.7
C-O: CC(C)C[O] + Nc1c[c]ccc1, 426.2
C-N: CC(C)COc1c[c]ccc1 + [NH2], 434.9
C-H: [CH2]C(C)COc1cccc(N)c1 + [H], 426.6
C-H: C[C](C)COc1cccc(N)c1 + [H], 409.6
C-H: CC(C)[CH]Oc1cccc(N)c1 + [H], 403.9
C-H: CC(C)COc1[c]ccc(N)c1 + [H], 475.3
C-H: CC(C)COc1c[c]cc(N)c1 + [H], 469.7
C-H: CC(C)COc1cc[c]c(N)c1 + [H], 477.6
N-H: CC(C)COc1cccc([NH])c1 + [H], 377.8
C-H: CC(C)COc1[c]c(N)ccc1 + [H], 475.0

### CC(C)COc1cccc(S(C)(=O)=O)c1

C-C: [CH3] + C[CH]COc1cccc(S(C)(=O)=O)c1, 376.5
C-C: C[CH]C + [CH2]Oc1cccc(S(C)(=O)=O)c1, 367.7
C-O: [CH2]C(C)C + CS(=O)(=O)c1cccc([O])c1, 297.7
C-O: CC(C)C[O] + CS(=O)(=O)c1c[c]ccc1, 431.6
C-S: CC(C)COc1c[c]ccc1 + C[S](=O)=O, 349.0
C-S: CC(C)COc1cccc([S](=O)=O)c1 + [CH3], 299.9
C-H: [CH2]C(C)COc1cccc(S(C)(=O)=O)c1 + [H], 426.8
C-H: C[C](C)COc1cccc(S(C)(=O)=O)c1 + [H], 409.5
C-H: CC(C)[CH]Oc1cccc(S(C)(=O)=O)c1 + [H], 407.2
C-H: CC(C)COc1[c]ccc(S(C)(=O)=O)c1 + [H], 475.0
C-H: CC(C)COc1c[c]cc(S(C)(=O)=O)c1 + [H], 473.0
C-H: CC(C)COc1cc[c]c(S(C)(=O)=O)c1 + [H], 482.7
C-H: [CH2]S(=O)(=O)c1cccc(OCC(C)C)c1 + [H], 436.3
C-H: CC(C)COc1[c]c(S(C)(=O)=O)ccc1 + [H], 479.0

### CC(C)COc1cccc([N+](=O)[O-])c1

C-C: [CH3] + C[CH]COc1cccc([N+](=O)[O-])c1, 376.5
C-C: C[CH]C + [CH2]Oc1cccc([N+](=O)[O-])c1, 368.7
C-O: [CH2]C(C)C + [O]c1cccc([N+](=O)[O-])c1, 299.4
C-O: CC(C)C[O] + O=[N+]([O-])c1c[c]ccc1, 432.3
C-H: [CH2]C(C)COc1cccc([N+](=O)[O-])c1 + [H], 426.8
C-H: C[C](C)COc1cccc([N+](=O)[O-])c1 + [H], 409.4
C-H: CC(C)[CH]Oc1cccc([N+](=O)[O-])c1 + [H], 408.0
C-H: CC(C)COc1[c]ccc([N+](=O)[O-])c1 + [H], 476.0
C-H: CC(C)COc1c[c]cc([N+](=O)[O-])c1 + [H], 474.4
C-H: CC(C)COc1cc[c]c([N+](=O)[O-])c1 + [H], 487.0
C-H: CC(C)COc1[c]c([N+](=O)[O-])ccc1 + [H], 483.4
C-N: CC(C)COc1c[c]ccc1 + O=[N+][O-], 309.2

### CC(C)COc1ccccc1

C-C: [CH3] + C[CH]COc1ccccc1, 376.0
C-C: C[CH]C + [CH2]Oc1ccccc1, 364.0
C-O: [CH2]C(C)C + [O]c1ccccc1, 284.4
C-O: CC(C)C[O] + [c]1ccccc1, 425.9
C-H: [CH2]C(C)COc1ccccc1 + [H], 426.2
C-H: C[C](C)COc1ccccc1 + [H], 409.7
C-H: CC(C)[CH]Oc1ccccc1 + [H], 403.9
C-H: CC(C)COc1[c]cccc1 + [H], 470.9
C-H: CC(C)COc1c[c]ccc1 + [H], 469.9
C-H: CC(C)COc1cc[c]cc1 + [H], 475.5

### CC(C)c1cccc(OCC#N)c1

C-C: [CH3] + C[CH]c1cccc(OCC#N)c1, 323.3
C-C: C[CH]C + N#CCOc1c[c]ccc1, 424.5
C-O: CC(C)c1c[c]ccc1 + N#CC[O], 430.2
C-O: CC(C)c1cccc([O])c1 + [CH2]C#N, 228.7
C-C: [CH2]Oc1cccc(C(C)C)c1 + [C]#N, 474.7
C-H: [CH2]C(C)c1cccc(OCC#N)c1 + [H], 425.1
C-H: C[C](C)c1cccc(OCC#N)c1 + [H], 362.8
C-H: CC(C)c1[c]ccc(OCC#N)c1 + [H], 474.5
C-H: CC(C)c1c[c]cc(OCC#N)c1 + [H], 471.6
C-H: CC(C)c1cc[c]c(OCC#N)c1 + [H], 473.1
C-H: CC(C)c1cccc(O[CH]C#N)c1 + [H], 371.1
C-H: CC(C)c1[c]c(OCC#N)ccc1 + [H], 467.3

### CC(C)c1cccc(OCC(C)(C)C)c1

C-C: [CH3] + C[CH]c1cccc(OCC(C)(C)C)c1, 319.6
C-C: C[CH]C + CC(C)(C)COc1c[c]ccc1, 420.6
C-O: CC(C)c1c[c]ccc1 + CC(C)(C)C[O], 424.3
C-O: CC(C)c1cccc([O])c1 + [CH2]C(C)(C)C, 285.7
C-C: [CH2]Oc1cccc(C(C)C)c1 + C[C](C)C, 360.6
C-C: C[C](C)COc1cccc(C(C)C)c1 + [CH3], 371.1
C-H: [CH2]C(C)c1cccc(OCC(C)(C)C)c1 + [H], 425.2
C-H: C[C](C)c1cccc(OCC(C)(C)C)c1 + [H], 365.0
C-H: CC(C)c1[c]ccc(OCC(C)(C)C)c1 + [H], 472.8
C-H: CC(C)c1c[c]cc(OCC(C)(C)C)c1 + [H], 469.3
C-H: CC(C)c1cc[c]c(OCC(C)(C)C)c1 + [H], 472.3
C-H: CC(C)c1cccc(O[CH]C(C)(C)C)c1 + [H], 405.3
C-H: [CH2]C(C)(C)COc1cccc(C(C)C)c1 + [H], 429.0
C-H: CC(C)c1[c]c(OCC(C)(C)C)ccc1 + [H], 468.2